# Calculated acidities of CC(=O)OC1COC([N+](=O)[O-])C1 (gas phase, 298.15 K, ±0.5 kcal/mol)

ion formed	atom	deprotonation enthalpy (kcal/mol)
CC(=O)OC1CO[C-]([N+](=O)[O-])C1	C	359.4
[CH2-]C(=O)OC1COC([N+](=O)[O-])C1	C	360.6